Bond dissociation enthalpy by substituent, computed (gas phase, 298.15 K, ±2 kJ/mol)

substituent	molecule	product	bond dissociation enthalpy (kJ/mol)
mercapto	CS(=O)(=O)c1cccnc1S	CS(=O)(=O)c1c[c]cnc1S + [H]	479.4
amino	CS(=O)(=O)c1cccnc1N	CS(=O)(=O)c1c[c]cnc1N + [H]	481.8
acetyl	CC(=O)c1ncccc1S(C)(=O)=O	CC(=O)c1nc[c]cc1S(C)(=O)=O + [H]	477.2
phenyl	CS(=O)(=O)c1cccnc1-c1ccccc1	CS(=O)(=O)c1c[c]cnc1-c1ccccc1 + [H]	477.0
methylsulfonyl	CS(=O)(=O)c1cccnc1S(C)(=O)=O	CS(=O)(=O)c1c[c]cnc1S(C)(=O)=O + [H]	477.5
hydroxy	CS(=O)(=O)c1cccnc1O	CS(=O)(=O)c1c[c]cnc1O + [H]	482.0
acetoxy	CC(=O)Oc1ncccc1S(C)(=O)=O	CC(=O)Oc1nc[c]cc1S(C)(=O)=O + [H]	480.3
ethyl	CCc1ncccc1S(C)(=O)=O	CCc1nc[c]cc1S(C)(=O)=O + [H]	477.1
dimethylamino	CN(C)c1ncccc1S(C)(=O)=O	CN(C)c1nc[c]cc1S(C)(=O)=O + [H]	479.1
methoxycarbonyl	COC(=O)c1ncccc1S(C)(=O)=O	COC(=O)c1nc[c]cc1S(C)(=O)=O + [H]	477.1
hydroxymethyl	CS(=O)(=O)c1cccnc1CO	CS(=O)(=O)c1c[c]cnc1CO + [H]	479.5
carbamoyl	CS(=O)(=O)c1cccnc1C(N)=O	CS(=O)(=O)c1c[c]cnc1C(N)=O + [H]	477.6
methoxy	COc1ncccc1S(C)(=O)=O	COc1nc[c]cc1S(C)(=O)=O + [H]	481.9
isopropyl	CC(C)c1ncccc1S(C)(=O)=O	CC(C)c1nc[c]cc1S(C)(=O)=O + [H]	477.1
aminomethyl	CS(=O)(=O)c1cccnc1CN	CS(=O)(=O)c1c[c]cnc1CN + [H]	476.8
fluoro	CS(=O)(=O)c1cccnc1F	CS(=O)(=O)c1c[c]cnc1F + [H]	482.3
vinyl	C=Cc1ncccc1S(C)(=O)=O	C=Cc1nc[c]cc1S(C)(=O)=O + [H]	477.7
methyl	Cc1ncccc1S(C)(=O)=O	Cc1nc[c]cc1S(C)(=O)=O + [H]	477.2
methylthio	CSc1ncccc1S(C)(=O)=O	CSc1nc[c]cc1S(C)(=O)=O + [H]	479.6
benzyl	CS(=O)(=O)c1cccnc1Cc1ccccc1	CS(=O)(=O)c1c[c]cnc1Cc1ccccc1 + [H]	476.8
H	3-methylsulfonylpyridine, CS(=O)(=O)c1cccnc1	CS(=O)(=O)c1c[c]cnc1 + [H]	476.1
carboxy	CS(=O)(=O)c1cccnc1C(=O)O	CS(=O)(=O)c1c[c]cnc1C(=O)O + [H]	479.5
nitro	CS(=O)(=O)c1cccnc1[N+](=O)[O-]	CS(=O)(=O)c1c[c]cnc1[N+](=O)[O-] + [H]	480.5
formyl	CS(=O)(=O)c1cccnc1C=O	CS(=O)(=O)c1c[c]cnc1C=O + [H]	477.3
cyclopropyl	CS(=O)(=O)c1cccnc1C1CC1	CS(=O)(=O)c1c[c]cnc1C1CC1 + [H]	478.3
trifluoromethyl	CS(=O)(=O)c1cccnc1C(F)(F)F	CS(=O)(=O)c1c[c]cnc1C(F)(F)F + [H]	478.2
ethynyl	C#Cc1ncccc1S(C)(=O)=O	C#Cc1nc[c]cc1S(C)(=O)=O + [H]	477.5
cyano	CS(=O)(=O)c1cccnc1C#N	CS(=O)(=O)c1c[c]cnc1C#N + [H]	478.5
bromo	CS(=O)(=O)c1cccnc1Br	CS(=O)(=O)c1c[c]cnc1Br + [H]	479.4
acetamido	CC(=O)Nc1ncccc1S(C)(=O)=O	CC(=O)Nc1nc[c]cc1S(C)(=O)=O + [H]	481.8
chloro	CS(=O)(=O)c1cccnc1Cl	CS(=O)(=O)c1c[c]cnc1Cl + [H]	480.1
tert-butyl	CC(C)(C)c1ncccc1S(C)(=O)=O	CC(C)(C)c1nc[c]cc1S(C)(=O)=O + [H]	476.5